**Enthalpies of isomers (computed, isolated molecules, 298.15 K)**

**C10H21N3OS2 (±3 kJ/mol)**

| isomer | relative enthalpy (kJ/mol) |
| --- | --- |
| CCO[C@]1(S)[C@@H](N)N[C@H]1N(C)[C@H]1CCSC1 | 84.3 |
| CS[C@H]1C[C@H](S)CCC[C@H](NNC(C)=O)N1 | 0.0 |

**C7H14BrOP (±1.9 kJ/mol)**

| isomer | relative enthalpy (kJ/mol) |
| --- | --- |
| CC(=O)C[C@H](Br)CP(C)C | 3.6 |
| CC(=O)CC[C@H](Br)P(C)C | 0.0 |

**C5H7F2NO2 (±0.8 kJ/mol)**

| isomer | relative enthalpy (kJ/mol) |
| --- | --- |
| NC(=O)[C@H](O)/C=C/C(F)F | 0.0 |
| NC(=O)[C@H](O)/C=C\C(F)F | 1.8 |

**C7H10F2O2 (±2 kJ/mol)**

| isomer | relative enthalpy (kJ/mol) |
| --- | --- |
| C=CC[C@H](O)C(=O)CC(F)F | 0.0 |
| C#CCC[C@](O)(OC)C(F)F | 133.2 |
| C#CC[C@](O)(CC(F)F)OC | 119.3 |
| CC#CC[C@](O)(OC)C(F)F | 113.8 |
| O=C(CC1CC1)[C@H](O)C(F)F | 35.2 |

**C13H15NO2 (±3 kJ/mol)**

| isomer | relative enthalpy (kJ/mol) |
| --- | --- |
| C#CCC[C@H](C)OC(=O)Cc1ccncc1 | 168.8 |
| C#CCC(=O)O[C@H](C)Cc1ccc(N)cc1 | 153.2 |
| Cc1ccc(CC(=O)O[C@H](C)CC#N)cc1 | 0.0 |

**C14H20N2 (±1.1 kJ/mol)**

| isomer | relative enthalpy (kJ/mol) |
| --- | --- |
| c1ccc(NC[C@H]2C[C@H]3CCN[C@H]3C2)cc1 | 2.7 |
| c1ccc(NC[C@H]2C[C@@H]3CCN[C@H]3C2)cc1 | 45.8 |
| c1ccc(NC[C@H]2C[C@@H]3CCN[C@@H]3C2)cc1 | 0.0 |
| c1ccc(NC[C@H]2C[C@H]3CCN[C@@H]3C2)cc1 | 46.4 |

**C12H22ClN5O3S (±1.3 kJ/mol)**

| isomer | relative enthalpy (kJ/mol) |
| --- | --- |
| CO[C@H](C(N)=O)[C@](Cl)(C(C)C)[C@@H](S)COCNc1cnn[nH]1 | 14.2 |
| CO[C@H](C(N)=O)[C@](Cl)(C(C)C)[C@H](S)COCNc1cnn[nH]1 | 15.6 |
| CO[C@H](C(N)=O)[C@@](Cl)(C(C)C)[C@@H](S)COCNc1cnn[nH]1 | 3.2 |
| CO[C@H](C(N)=O)[C@@](Cl)(C(C)C)[C@H](S)COCNc1cnn[nH]1 | 0.0 |

**C13H14F3N3O4 (±1.4 kJ/mol)**

| isomer | relative enthalpy (kJ/mol) |
| --- | --- |
| CC(=O)[C@H]1[C@H](/C=N\O)[C@H](OC(=O)c2cnc[nH]2)C[C@H]1C(F)(F)F | 23.0 |
| CC(=O)[C@H]1[C@H](/C=N\O)[C@@H](OC(=O)c2cnc[nH]2)C[C@@H]1C(F)(F)F | 0.0 |
| CC(=O)[C@H]1[C@@H](/C=N/O)[C@H](OC(=O)c2cnc[nH]2)C[C@H]1C(F)(F)F | 20.6 |
| CC(=O)[C@H]1[C@H](/C=N/O)[C@@H](OC(=O)c2cnc[nH]2)C[C@H]1C(F)(F)F | 20.2 |